## Bond dissociation enthalpies of CC(=O)Oc1nc(O)co1 (calculated, gas phase, 298.15 K, ±0.5 kcal/mol)

| bond | radicals formed | bond dissociation enthalpy (kcal/mol) |
| --- | --- | --- |
| C-O | C[C]=O + [O]c1nc(O)co1 | 55.2 |
| O-H | CC(=O)Oc1nc([O])co1 + [H] | 82.0 |
| C-C | [CH3] + O=[C]Oc1nc(O)co1 | 95.3 |
| C-H | [CH2]C(=O)Oc1nc(O)co1 + [H] | 98.7 |
| C-O | CC([O])=O + Oc1co[c]n1 | 106.0 |
| C-O | CC(=O)Oc1n[c]co1 + [OH] | 118.1 |
| C-H | CC(=O)Oc1nc(O)[c]o1 + [H] | 122.6 |